# Bond dissociation enthalpy by substituent, computed (isolated molecules, 298.15 K, machine-learned potential, ±2 kJ/mol)

substituent,molecule,product,bond dissociation enthalpy (kJ/mol)
ethyl,C#CCC(=O)N(C)CCC,C#CC[C]=O + CCC[N]C,384.3
acetyl,C#CCC(=O)N(C)CC(C)=O,C#CC[C]=O + C[N]CC(C)=O,388.5
H,C#CCC(=O)N(C)C,C#CC[C]=O + C[N]C,383.0
tert-butyl,C#CCC(=O)N(C)CC(C)(C)C,C#CC[C]=O + C[N]CC(C)(C)C,379.6
benzyl,C#CCC(=O)N(C)CCc1ccccc1,C#CC[C]=O + C[N]CCc1ccccc1,391.4

substituent,molecule,product,bond dissociation enthalpy (kJ/mol)
trifluoromethyl,NCCOC(=O)CC(F)(F)F,NC[CH]OC(=O)CC(F)(F)F + [H],413.6
acetamido,CC(=O)NCC(=O)OCCN,CC(=O)NCC(=O)O[CH]CN + [H],417.1
acetoxy,CC(=O)OCC(=O)OCCN,CC(=O)OCC(=O)O[CH]CN + [H],416.9
methylthio,CSCC(=O)OCCN,CSCC(=O)O[CH]CN + [H],418.4
methoxycarbonyl,COC(=O)CC(=O)OCCN,COC(=O)CC(=O)O[CH]CN + [H],416.0